# Calculated geometry (gas phase, Å, at the energy minimum)

## C=CC[C@H]1COC(=O)[C@H]1Cc1ccccc1, C14H16O2

Rotational constants (GHz): 0.770, 0.349, 0.275

32
C=CC[C@H]1COC(=O)[C@H]1Cc1ccccc1
C 0.2225 -0.4540 -1.4660
C 0.4009 1.0514 -1.3286
C -3.5848 -1.7236 1.2881
C 1.2880 1.4331 -0.1721
C 2.6078 0.9806 -0.1054
H 1.2022 -0.9141 -1.6380
H -4.0179 -2.2943 2.0966
H 4.4485 0.9730 0.9911
H 0.8199 1.4193 -2.2666
C 0.8165 2.2522 0.8517
H -1.7912 -2.9488 -0.6957
H -2.3889 -0.2563 -0.5241
H -4.2129 -1.5172 0.4310
H -0.1995 2.6243 0.8085
C -0.4660 -1.2296 -0.3386
H -0.5723 1.5312 -1.2212
H -0.1048 -3.2013 -1.2041
C -2.3301 -1.2793 1.3430
C -0.9089 -2.4704 -1.1108
H 1.2510 3.2475 2.7018
H 3.5825 2.4204 2.8050
C 3.4292 1.3314 0.9585
C -0.6149 -0.8311 -2.6754
C 1.6358 2.6089 1.9192
O -1.2526 -1.9998 -2.4289
O -0.7341 -0.2341 -3.7059
H 3.0020 0.3578 -0.8989
C -1.6645 -0.4879 0.2618
H -1.3164 0.4599 0.6757
H 0.2345 -1.4925 0.4544
H -1.7256 -1.5030 2.2166
C 2.9441 2.1462 1.9773

## CCOc1nc(C=O)ncc1N(OB(O)O)B(O)O, C7H11B2N3O7

Rotational constants (GHz): 0.504, 0.289, 0.198

30
CCOc1nc(C=O)ncc1N(OB(O)O)B(O)O
H 2.2656 0.3912 -1.0647
H -0.8631 -3.2137 -0.5321
H -0.0535 4.4243 0.6762
H 0.8694 3.1574 1.4927
O -5.3115 -1.3975 -0.5248
B 2.3744 0.3187 0.8540
O 1.5935 -0.8228 1.0288
H 3.4079 1.5959 1.8589
O 2.7454 0.8179 -0.3501
B 1.7682 -2.4458 -0.7314
C -0.7577 2.4490 0.2875
N -2.2567 0.2868 -0.1128
C -3.0006 -0.8097 -0.3217
N -2.5670 -2.0482 -0.4762
O -0.1415 1.1555 0.1254
C 0.3571 3.4219 0.5695
O 1.2687 -3.0337 -1.8511
C -0.9502 0.1157 -0.0653
H -1.4741 2.3945 1.1045
H -1.3002 2.6925 -0.6246
O 2.8281 0.8503 2.0169
O 2.9411 -2.8499 -0.1838
H 1.0813 3.4251 -0.2425
N 1.0342 -1.3250 -0.1825
C -1.2400 -2.2081 -0.4090
H 1.8356 -3.7415 -2.1616
C -4.4762 -0.5456 -0.3717
H -4.7308 0.5197 -0.2506
H 3.1125 -2.4185 0.6568
C -0.3599 -1.1566 -0.2150

## C#CCCCCCN(C)C, C9H17N

Rotational constants (GHz): 2.965, 0.519, 0.494

27
C#CCCCCCN(C)C
H 1.4855 -1.1649 -0.5489
H -0.8835 -2.1873 -2.9487
H -1.0088 0.8816 0.1885
H 0.9568 -0.4094 2.1231
H 0.3106 0.5424 -3.5350
C -0.0221 -0.3358 1.6424
C 1.1931 -0.3040 -1.1526
H -2.0871 -0.2155 2.2508
H -1.1037 -1.2341 3.2845
H -0.0400 1.7865 1.3428
C 1.0950 0.9275 -0.2605
C -0.9323 0.8108 3.6588
C -0.7578 1.7304 4.4190
H 1.9948 -0.1522 -1.8963
H -1.3793 0.0764 -3.2514
C -0.0615 0.8819 0.7320
H 1.0137 1.8270 -0.8732
H 2.0388 1.0165 0.2835
C 0.0643 -1.9233 -2.4821
H -0.6124 2.5386 5.0910
H -0.1656 -1.2405 1.0501
C -1.1061 -0.2993 2.7228
N -0.0605 -0.6443 -1.8093
H 0.3184 -2.6957 -1.7577
C -0.4558 0.3779 -2.7601
H -0.6366 1.3221 -2.2513
H 0.8422 -1.9134 -3.2624

## CC(=O)c1cccc(NCN(C)C)c1, C11H16N2O

Rotational constants (GHz): 1.700, 0.310, 0.282

30
CC(=O)c1cccc(NCN(C)C)c1
C -1.6993 1.2217 0.9225
C 0.4367 -0.4354 1.5130
H -1.4392 -1.5850 5.5437
C 0.4388 0.2751 0.3114
H 0.7654 -1.7747 -2.0636
H 1.2623 -1.0860 1.7719
H -2.5347 1.8626 0.6777
H -2.5159 0.6303 2.8141
H 0.4198 1.9761 -3.8275
H 2.5920 0.6188 -2.2205
C -1.6485 -0.9433 4.6942
H -1.7129 0.0940 5.0222
O 0.3876 -1.8585 3.8931
H -2.6109 -1.2109 4.2586
C -0.6550 1.0990 0.0152
N 0.5908 0.1851 -2.7664
H 1.6078 0.8502 -4.5159
C 0.6297 0.9234 -4.0141
C 0.8360 -1.2250 -2.9997
C -1.6926 0.5241 2.1240
H -0.7001 1.6179 -0.9298
H 2.1495 -0.5954 -0.3547
C -0.6162 -0.3167 2.4138
H 1.8287 -1.4065 -3.4436
N 1.5345 0.1776 -0.5299
H 1.3714 1.8190 -1.7789
C -0.5431 -1.1058 3.6811
C 1.5659 0.7459 -1.8413
H -0.1291 0.5368 -4.6914
H 0.0808 -1.6146 -3.6793

## CCc1nc(C(=O)OC)cc(C(C)C)n1, C11H16N2O2

Rotational constants (GHz): 0.801, 0.386, 0.283

31
CCc1nc(C(=O)OC)cc(C(C)C)n1
H -0.8261 2.7176 2.2149
H 0.6040 -2.2850 2.6030
C 0.2737 -1.2159 0.1101
O 0.3805 2.7462 -2.4717
H 0.3883 4.4520 -3.5396
H 1.6001 -0.9333 -1.5855
C 0.8266 -0.5174 -0.9583
H 2.1986 -1.9420 1.9245
H -0.1205 -4.5889 0.6383
H -1.2261 -3.2868 1.1017
C 0.9163 1.5376 -2.3405
H 1.4806 -2.9048 -0.2519
C -1.4800 1.9313 2.5892
H -2.7816 0.3965 1.8079
H -2.2342 2.3884 3.2274
H 0.7391 2.9875 -4.5019
O 1.7790 1.0913 -3.0577
C 0.9144 3.5053 -3.5627
N -0.6188 1.3138 -0.4528
H -0.8858 1.2485 3.1954
C 0.7210 -2.6066 0.4739
H -2.7276 1.8747 0.8295
H 1.9830 3.6524 -3.4313
N -0.6858 -0.6690 0.8632
H -0.8884 -3.5943 -0.6040
C -2.1351 1.1852 1.4277
C 0.3382 0.7576 -1.1935
H 1.6713 -3.6156 2.1317
C 1.3405 -2.6112 1.8698
C -0.4521 -3.5803 0.3944
C -1.0930 0.5651 0.5488